## Calculated acidities (isolated molecules, 298.15 K, from a machine-learned potential, ±0.5 kcal/mol)

### CC(=O)CC(Br)CCCC(=O)O

ion formed: atom, deprotonation enthalpy (kcal/mol)
- CC(=O)[CH-]C(Br)CCCC(=O)O: C, 332.6
- CC(=O)CC(Br)CCCC(=O)[O-]: O, 333.1
- CC(=O)CC(Br)CC[CH-]C(=O)O: C, 351.2
- [CH2-]C(=O)CC(Br)CCCC(=O)O: C, 357.4

### CN(C)CNCC(N)=O

- CN(C)CNCC([NH-])=O: N, 357.1
- CN(C)C[N-]CC(N)=O: N, 370.7
- CN(C)CN[CH-]C(N)=O: C, 374.9

### SC1CCCCCN1

- [S-]C1CCCCCN1: S, 349.3

### OC(O)(CF)C1CC1

- [O-]C(O)(CF)C1CC1: O, 354.9